Geometry, computed (gas phase, Å, at the energy minimum):

C(=C/c1ccc2ncccc2c1)/c1ccccc1, C17H13N

31
C17H13N
H 0.327 -2.182 4.069
H -0.590 0.181 3.777
H -1.881 3.679 -2.173
C -0.770 -0.751 -1.660
H -1.612 2.609 0.081
C -1.353 1.612 -1.814
C 1.040 -1.950 3.289
C -1.111 0.663 1.831
H -0.585 -1.544 0.302
H -1.877 1.324 2.221
H 3.600 -1.095 0.536
C -1.068 0.564 0.364
C -1.596 2.585 -3.992
C 0.832 -0.825 2.486
H 3.917 -3.116 1.931
H -1.805 3.413 -4.653
C 2.879 -1.342 1.303
C -0.783 -0.666 -0.295
C -1.043 0.388 -2.457
N -1.006 0.254 -3.812
H 2.277 -3.650 3.707
C 3.061 -2.476 2.089
C -1.272 1.321 -4.532
H -1.235 1.193 -5.608
C -1.368 1.669 -0.401
C 1.776 -0.523 1.500
C -1.637 2.730 -2.631
C -0.339 0.033 2.732
C 2.139 -2.776 3.086
H 1.643 0.360 0.890
H -0.562 -1.682 -2.166

Rotational constants (GHz): 1.100, 0.216, 0.194

C(=C\c1ccc2ncccc2c1)/c1ccccc1, C17H13N

31
C17H13N
C -0.195 -5.028 -0.255
H 2.923 -3.063 0.865
H 2.957 -5.528 0.874
H -1.104 -3.128 -0.595
C -2.365 5.068 -0.405
H -3.366 3.186 -0.621
C -0.094 -0.624 -0.045
C 2.046 -3.616 0.551
H -1.069 -1.050 -0.252
H 2.048 3.499 0.413
C 0.946 -1.446 0.173
C -0.055 3.667 0.019
C 2.066 -5.005 0.558
H -3.241 5.678 -0.565
C 0.944 -5.718 0.155
H 0.954 -6.798 0.156
C 1.140 1.572 0.213
C -2.432 3.701 -0.435
C -1.118 5.683 -0.158
H -1.051 6.764 -0.131
H -1.070 -5.575 -0.577
H 1.917 -1.022 0.402
C 1.142 2.938 0.234
H 2.067 1.042 0.376
N 0.003 5.027 0.048
C 0.908 -2.910 0.149
C -1.226 1.538 -0.232
H -2.149 1.001 -0.414
C -0.058 0.837 -0.021
C -1.253 2.952 -0.219
C -0.214 -3.642 -0.261

Rotational constants (GHz): 1.834, 0.146, 0.135

C(=C\c1cccc2ccccc12)/COc1ccnnn1, C16H13N3O

33
C16H13N3O
C -2.745 -2.771 1.113
N -1.581 3.006 0.554
C 2.325 2.433 -0.096
H -1.090 0.192 1.129
H 2.460 0.566 -1.270
C 1.120 -1.208 0.325
H 2.063 2.713 0.921
C -2.498 -1.390 1.270
C 2.099 -2.067 -0.122
C -0.443 -3.099 0.428
C -0.188 -1.713 0.605
H 2.627 -4.092 -0.652
H -3.297 -0.733 1.582
C 1.403 0.220 0.519
H -2.587 4.510 -2.125
C -0.538 3.972 -1.770
H -3.731 -3.166 1.312
H -1.921 -4.663 0.566
C 1.837 -3.441 -0.306
H 3.350 2.724 -0.309
N -2.382 3.570 -0.310
H 0.992 0.696 1.402
H 3.092 -1.682 -0.308
H 0.388 -5.002 -0.160
N -0.272 2.888 0.330
C -1.252 -0.872 1.021
C 2.094 0.979 -0.337
C 0.595 -3.948 -0.030
C -1.739 -3.604 0.698
C 0.247 3.348 -0.801
C -1.869 4.054 -1.460
H -0.114 4.348 -2.687
O 1.554 3.233 -1.031

Rotational constants (GHz): 0.582, 0.220, 0.170

C(=C\c1cccc2ccccc12)/c1c[nH]cn1, C15H12N2

29
C15H12N2
C -2.970 -0.028 2.061
C 0.339 2.557 -4.222
H 2.362 -2.990 1.884
H 3.281 2.361 -2.920
H -3.723 -0.952 3.865
C -1.937 0.040 1.161
C 1.410 -1.528 0.616
C 0.247 0.136 -0.798
N 0.036 1.775 -3.220
H 2.220 -1.528 -0.101
H -1.998 0.730 0.332
H -1.727 -2.361 4.191
H 2.123 3.469 -4.901
C 1.485 -2.375 1.739
H 2.281 0.680 -0.872
C -2.902 -0.906 3.163
C 0.444 -2.437 2.628
H -3.841 0.598 1.928
C 2.236 2.266 -3.149
H 0.487 -3.095 3.486
C -0.710 -1.641 2.433
H -0.714 0.280 -1.277
C -1.794 -1.690 3.344
C 1.220 1.579 -2.531
C -0.782 -0.771 1.311
N 1.659 2.887 -4.230
C 1.305 0.759 -1.337
C 0.310 -0.727 0.386
H -0.347 2.915 -4.970

Rotational constants (GHz): 1.141, 0.222, 0.189

C(=C/c1cccc2cnncc12)/c1cccc2ccccc12, C20H14N2

36
C20H14N2
H -0.374 -1.682 0.585
C 1.882 1.758 -0.697
H -2.576 1.929 3.161
N 3.513 -2.973 -0.367
H 1.743 2.829 -0.647
C -1.748 -0.017 0.469
C -3.016 0.675 -1.478
C -1.179 0.316 3.209
C -1.367 -1.105 -1.809
C 3.024 1.186 -0.191
H 1.710 -3.094 -1.265
C -3.666 1.669 -0.720
C -2.051 -0.138 -0.924
C 3.182 -0.211 -0.272
C 2.438 -2.406 -0.854
H -4.406 2.301 -1.190
C -0.841 -0.879 1.136
H -0.005 1.439 -1.686
C -2.396 0.997 1.225
H 3.798 1.789 0.265
H -0.947 0.439 4.257
C -3.350 1.838 0.602
C 4.321 -0.898 0.226
H 0.131 -1.387 2.957
N 4.490 -2.194 0.186
H -2.017 -1.745 -2.396
C -2.082 1.146 2.600
C -0.045 -1.236 -1.996
C -0.562 -0.716 2.469
C 2.185 -1.007 -0.859
H 5.129 -0.337 0.682
C 1.004 -0.409 -1.377
H 0.288 -2.010 -2.678
C 0.881 0.964 -1.289
H -3.257 0.564 -2.527
H -3.834 2.605 1.193

Rotational constants (GHz): 0.558, 0.208, 0.191

C(=C/c1cccc2ncncc12)/c1ccccc1, C16H12N2

30
C16H12N2
C -0.040 -0.290 1.789
H 3.620 2.641 -1.157
C -1.384 -1.190 -0.135
N -2.005 1.544 2.303
C 2.995 -0.656 -0.692
H 3.499 -1.575 -0.422
C 0.913 -1.967 -0.869
C -2.177 0.660 1.278
H 0.748 -1.014 1.626
C -0.369 -2.187 -0.535
C 0.991 0.507 -1.338
C 3.067 1.714 -1.107
H -0.061 0.500 -1.586
H -0.737 2.147 3.784
C 1.624 -0.684 -0.964
C 1.708 1.694 -1.407
H 1.205 2.605 -1.698
H 4.767 0.538 -0.526
H 1.513 -2.841 -1.098
H -4.120 1.445 0.807
C -1.185 -0.290 0.954
H -2.757 -1.825 -1.628
C -0.887 1.446 2.974
C -3.380 0.705 0.538
C 3.710 0.533 -0.752
C -3.575 -0.190 -0.481
H -4.495 -0.172 -1.049
C -2.583 -1.138 -0.811
N 0.119 0.551 2.784
H -0.723 -3.211 -0.583

Rotational constants (GHz): 0.699, 0.352, 0.294